Enthalpies of homolysis (computed, gas phase, 298.15 K, ±0.02 eV)

**N#CCNC(=O)C(N)C(N)=O**

bond	radicals formed	enthalpy of homolysis (eV)
N-H	N#CCNC(=O)C(N)C([NH])=O + hydrogen atom ([H])	4.966
N-H	N#CC[N]C(=O)C(N)C(N)=O + hydrogen atom ([H])	4.817
C-C	[C]#N + [CH2]NC(=O)C(N)C(N)=O	4.733
C-N	N#CCNC(=O)C(N)[C]=O + amino radical ([NH2])	4.607
C-N	N#CC[NH] + NC(=O)C(N)[C]=O	4.520
N-H	N#CCNC(=O)C([NH])C(N)=O + hydrogen atom ([H])	4.396
C-N	[CH2]C#N + [NH]C(=O)C(N)C(N)=O	3.785
C-N	N#CCNC(=O)[CH]C(N)=O + amino radical ([NH2])	3.690
C-H	N#C[CH]NC(=O)C(N)C(N)=O + hydrogen atom ([H])	3.669
C-H	N#CCNC(=O)[C](N)C(N)=O + hydrogen atom ([H])	3.426
C-C	N#CCNC(=O)[CH]N + N[C]=O	3.425
C-C	N#CCN[C]=O + N[CH]C(N)=O	3.361

**O=C(CCc1ccccc1)NCO**

bond	radicals formed	enthalpy of homolysis (eV)
C-H	O=C(CCc1cc[c]cc1)NCO + hydrogen atom ([H])	4.894
C-H	O=C(CCc1c[c]ccc1)NCO + hydrogen atom ([H])	4.874
C-H	O=C(CCc1[c]cccc1)NCO + hydrogen atom ([H])	4.867
N-H	O=C(CCc1ccccc1)[N]CO + hydrogen atom ([H])	4.712
O-H	[O]CNC(=O)CCc1ccccc1 + hydrogen atom ([H])	4.664
C-C	[CH2]CC(=O)NCO + phenyl radical ([c]1ccccc1)	4.506
C-N	[NH]C(=O)CCc1ccccc1 + [CH2]O	4.274
C-N	O=[C]CCc1ccccc1 + [NH]CO	4.265
C-H	O=C([CH]Cc1ccccc1)NCO + hydrogen atom ([H])	4.096
C-O	[CH2]NC(=O)CCc1ccccc1 + hydroxyl radical ([OH])	4.024
C-H	O=C(CCc1ccccc1)N[CH]O + hydrogen atom ([H])	4.024
C-C	O=[C]NCO + [CH2]Cc1ccccc1	3.929
C-H	O=C(C[CH]c1ccccc1)NCO + hydrogen atom ([H])	3.819
C-C	[CH2]C(=O)NCO + benzyl radical ([CH2]c1ccccc1)	3.249

**C=CCCSSCC(F)F**

bond	radicals formed	enthalpy of homolysis (eV)
C-F	C=CCCSSC[CH]F + fluorine atom ([F])	5.165
C-H	[CH]=CCCSSCC(F)F + hydrogen atom ([H])	4.823
C-H	C=[C]CCSSCC(F)F + hydrogen atom ([H])	4.681
C-H	C=CCCSSC[C](F)F + hydrogen atom ([H])	4.348
C-C	vinyl radical ([CH]=C) + [CH2]CSSCC(F)F	4.303
C-H	C=CCCSS[CH]C(F)F + hydrogen atom ([H])	4.130
C-H	C=CC[CH]SSCC(F)F + hydrogen atom ([H])	4.102
C-C	[CH2]SSCCC=C + F[CH]F	3.838
C-H	C=C[CH]CSSCC(F)F + hydrogen atom ([H])	3.686
C-C	allyl radical ([CH2]C=C) + [CH2]SSCC(F)F	3.034
S-S	C=CCC[S] + FC(F)C[S]	2.869
C-S	[CH2]CC=C + FC(F)CS[S]	2.629
C-S	C=CCCS[S] + [CH2]C(F)F	2.585

**N#CCNCN**

bond	radicals formed	enthalpy of homolysis (eV)
C-C	[C]#N + [CH2]NCN	4.888
N-H	N#CCNC[NH] + hydrogen atom ([H])	4.412
N-H	N#CC[N]CN + hydrogen atom ([H])	4.233
C-H	N#CCN[CH]N + hydrogen atom ([H])	3.996
C-N	[CH2]NCC#N + amino radical ([NH2])	3.613
C-H	N#C[CH]NCN + hydrogen atom ([H])	3.583
C-N	N#CC[NH] + [CH2]N	3.544
C-N	[CH2]C#N + [NH]CN	3.247

**COC(CC(C)C)=NCC(C)=O**

bond	radicals formed	enthalpy of homolysis (eV)
C-H	[CH2]C(C)CC(=NCC(C)=O)OC + hydrogen atom ([H])	4.406
C-H	[CH2]OC(CC(C)C)=NCC(C)=O + hydrogen atom ([H])	4.297
C-O	methoxy radical (C[O]) + CC(=O)CN=[C]CC(C)C	4.210
C-H	COC(C[C](C)C)=NCC(C)=O + hydrogen atom ([H])	4.171
C-H	[CH2]C(=O)CN=C(CC(C)C)OC + hydrogen atom ([H])	4.155
C-C	CO[C]=NCC(C)=O + [CH2]C(C)C	4.138
C-H	COC([CH]C(C)C)=NCC(C)=O + hydrogen atom ([H])	4.034
C-C	C[CH]CC(=NCC(C)=O)OC + methyl radical ([CH3])	3.844
C-C	COC(CC(C)C)=NC[C]=O + methyl radical ([CH3])	3.655
C-C	[CH2]C(=NCC(C)=O)OC + isopropyl radical (C[CH]C)	3.546
C-H	COC(CC(C)C)=N[CH]C(C)=O + hydrogen atom ([H])	3.483
C-N	COC(=[N])CC(C)C + [CH2]C(C)=O	3.199
C-C	[CH2]N=C(CC(C)C)OC + acetyl radical (C[C]=O)	3.150
C-O	methyl radical ([CH3]) + CC(=O)CN=C([O])CC(C)C	3.109

**CC1CCN(CCO)C1**

bond	radicals formed	enthalpy of homolysis (eV)
O-H	CC1CCN(CC[O])C1 + hydrogen atom ([H])	4.548
C-H	[CH2]C1CCN(CCO)C1 + hydrogen atom ([H])	4.406
C-H	CC1[CH]CN(CCO)C1 + hydrogen atom ([H])	4.232
C-O	[CH2]CN1CCC(C)C1 + hydroxyl radical ([OH])	4.177
C-H	C[C]1CCN(CCO)C1 + hydrogen atom ([H])	4.146
C-H	CC1CCN(C[CH]O)C1 + hydrogen atom ([H])	4.068
C-H	CC1CCN([CH]CO)C1 + hydrogen atom ([H])	3.985
C-H	CC1[CH]N(CCO)CC1 + hydrogen atom ([H])	3.968
C-H	CC1C[CH]N(CCO)C1 + hydrogen atom ([H])	3.964
C-C	methyl radical ([CH3]) + OCCN1C[CH]CC1	3.781
C-N	CC1CC[N]C1 + [CH2]CO	3.484
C-C	[CH2]N1CCC(C)C1 + [CH2]O	3.484